# Isomers, computed (gas phase, 298.15 K, ±1.1 kJ/mol)

## C11H10F3NO2

{"isomer": "COC(=O)[C@H]1N[C@@H]1c1ccc(C(F)(F)F)cc1", "enthalpy_above_the_lowest_of_these_kj_per_mol": 0}
{"isomer": "COC(=O)[C@H]1N[C@H]1c1ccc(C(F)(F)F)cc1", "enthalpy_above_the_lowest_of_these_kj_per_mol": 14}

## C6H11F2N5O

{"isomer": "CN[C@](F)(c1cnon1)[C@@H](F)NCN", "enthalpy_above_the_lowest_of_these_kj_per_mol": 5}
{"isomer": "CN[C@](F)(c1cnon1)[C@H](F)NCN", "enthalpy_above_the_lowest_of_these_kj_per_mol": 0}

## C12H18F4O

{"isomer": "O[C@H]1CCCC[C@@]2(F)CC[C@H](C(F)(F)F)[C@H]2C1", "enthalpy_above_the_lowest_of_these_kj_per_mol": 3}
{"isomer": "O[C@H]1CCCC[C@]2(F)CC[C@H](C(F)(F)F)[C@@H]2C1", "enthalpy_above_the_lowest_of_these_kj_per_mol": 9}
{"isomer": "O[C@H]1CCCC[C@]2(F)CC[C@@H](C(F)(F)F)[C@H]2C1", "enthalpy_above_the_lowest_of_these_kj_per_mol": 24}
{"isomer": "O[C@H]1CCCC[C@]2(F)CC[C@H](C(F)(F)F)[C@H]2C1", "enthalpy_above_the_lowest_of_these_kj_per_mol": 0}

## C5H10N2O

{"isomer": "NCC/C=N\\CC=O", "enthalpy_above_the_lowest_of_these_kj_per_mol": 15}
{"isomer": "NCC/C=N/CC=O", "enthalpy_above_the_lowest_of_these_kj_per_mol": 0}

## C11H10N6O2

{"isomer": "NNc1c(C(=O)O)ccnc1/C=N/c1cnccn1", "enthalpy_above_the_lowest_of_these_kj_per_mol": 0}
{"isomer": "NNc1c(C(=O)O)ccnc1/C=N\\c1cnccn1", "enthalpy_above_the_lowest_of_these_kj_per_mol": 18}

## C11H20O

{"isomer": "CC(=O)[C@H]1CC[C@H](C(C)(C)C)C1", "enthalpy_above_the_lowest_of_these_kj_per_mol": 1}
{"isomer": "CC(=O)[C@H]1CC[C@@H](C(C)(C)C)C1", "enthalpy_above_the_lowest_of_these_kj_per_mol": 0}